**Bond dissociation enthalpies of CC(=O)N(C)COC(F)(F)F, computed (isolated molecules, 298.15 K, ±0.02 eV)**

| bond | radicals formed | bond dissociation enthalpy (eV) |
| --- | --- | --- |
| C-C | methyl radical ([CH3]) + CN([C]=O)COC(F)(F)F | 3.785 |
| C-N | acetyl radical (C[C]=O) + C[N]COC(F)(F)F | 3.995 |
| C-N | CC(=O)[N]COC(F)(F)F + methyl radical ([CH3]) | 3.997 |
| C-N | C[N]C(C)=O + [CH2]OC(F)(F)F | 4.010 |
| C-O | [CH2]N(C)C(C)=O + [O]C(F)(F)F | 4.007 |
| C-O | CC(=O)N(C)C[O] + F[C](F)F | 4.489 |
| C-F | CC(=O)N(C)CO[C](F)F + fluorine atom ([F]) | 5.545 |
| C-H | [CH2]C(=O)N(C)COC(F)(F)F + hydrogen atom ([H]) | 4.296 |
| C-H | [CH2]N(COC(F)(F)F)C(C)=O + hydrogen atom ([H]) | 4.087 |
| C-H | CC(=O)N(C)[CH]OC(F)(F)F + hydrogen atom ([H]) | 4.239 |